Computed proton affinities (isolated molecules, 298.15 K, machine-learned potential, ±0.5 kcal/mol):

C=CC(C=C)C=O:

| ion formed | atom | proton affinity (kcal/mol) |
| --- | --- | --- |
| C=CC(C=C)C=[OH+] | O | 193.5 |

C=CC(C=O)C(=C)C:

| ion formed | atom | proton affinity (kcal/mol) |
| --- | --- | --- |
| C=CC(C=[OH+])C(=C)C | O | 195.6 |

C=CC(C=O)C(=O)O:

| ion formed | atom | proton affinity (kcal/mol) |
| --- | --- | --- |
| C=CC(C=O)C(O)=[OH+] | O | 198.7 |
| C=CC(C=[OH+])C(=O)O | O | 197.9 |

C=CC(C=O)C(C)C:

| ion formed | atom | proton affinity (kcal/mol) |
| --- | --- | --- |
| C=CC(C=[OH+])C(C)C | O | 195.5 |

C=CC(C=O)C(F)(F)F:

| ion formed | atom | proton affinity (kcal/mol) |
| --- | --- | --- |
| C=CC(C=[OH+])C(F)(F)F | O | 181.3 |

C=CC(C=O)C1CCC1:

| ion formed | atom | proton affinity (kcal/mol) |
| --- | --- | --- |
| C=CC(C=[OH+])C1CCC1 | O | 196.2 |